Calculated tautomeric equilibria (gas phase, 298.15 K, ±0.018 to 0.04 eV)

tautomer A	tautomer B	ΔH (A to B) (eV)	ΔG (A to B) (eV)
CC(O)=CSc1cnno1	CC(=O)CSc1cnno1	-0.213	-0.235
C=C(O)CSc1cnno1	CC(=O)CSc1cnno1	-0.490	-0.525
C=C(O)C[Si](C)(C)C=C(O)c1nc(Cc2nnon2)co1	CC(=O)C[Si](C)(C)CC(=O)c1nc(Cc2nnon2)co1	-0.949	-0.964
C=C(O)C[Si](C)(C)CC(=O)c1nc(Cc2nnon2)co1	CC(=O)C[Si](C)(C)CC(=O)c1nc(Cc2nnon2)co1	-0.469	-0.508
CC(O)=C[Si](C)(C)C=C(O)c1nc(Cc2nnon2)co1	CC(=O)C[Si](C)(C)CC(=O)c1nc(Cc2nnon2)co1	-0.774	-0.778
CC(O)=C[Si](C)(C)CC(=O)c1nc(Cc2nnon2)co1	CC(=O)C[Si](C)(C)CC(=O)c1nc(Cc2nnon2)co1	-0.523	-0.557
CC(O)=Cc1cncnc1OC(F)(F)F	CC(=O)Cc1cncnc1OC(F)(F)F	-0.344	-0.363
C=C(O)Cc1cncnc1OC(F)(F)F	CC(=O)Cc1cncnc1OC(F)(F)F	-0.499	-0.525
C=C(O)Cc1nc[nH]n1	CC(=O)Cc1ncn[nH]1	-0.515	-0.553
C=C(O)C=C1NC=NN1	CC(=O)Cc1ncn[nH]1	-1.425	-1.439
CC(=O)C=C1N=CNN1	CC(=O)Cc1ncn[nH]1	-0.954	-0.970
CC(O)=Cc1nnc[nH]1	CC(=O)Cc1ncn[nH]1	-0.246	-0.292